# Calculated reaction thermochemistry (isolated molecules, 298.15 K, machine-learned potential, ±0.03 eV)

reaction: reaction enthalpy (eV); ΔG (eV); log10 K
- COC(=O)c1cc(Cl)ncn1 + nitric acid (O[N+](=O)[O-]) ⇌ COC(=O)c1cc(Cl)nc([N+](=O)[O-])n1 + water (O): -0.963; -0.907; 15.3
- COC(=O)c1cc(Cl)ncn1 + chlorine (ClCl) ⇌ O=C(OCCl)c1cc(Cl)ncn1 + hydrogen chloride (Cl): -1.183; -1.147; 19.4
- COC(=O)c1cc(Cl)ncn1 + water (O) ⇌ methanol (CO) + O=C(O)c1cc(Cl)ncn1: 0.127; 0.085; -1.4
- COC(=O)c1cc(Cl)ncn1 + chlorine (ClCl) ⇌ COC(=O)c1ncnc(Cl)c1Cl + hydrogen chloride (Cl): -0.953; -0.938; 15.9
- COC(=O)c1cc(Cl)ncn1 + nitric acid (O[N+](=O)[O-]) ⇌ COC(=O)c1ncnc(Cl)c1[N+](=O)[O-] + water (O): -0.714; -0.651; 11.0
- COC(=O)c1cc(Cl)ncn1 + chlorine (ClCl) ⇌ COC(=O)c1cc(Cl)nc(Cl)n1 + hydrogen chloride (Cl): -1.245; -1.222; 20.7